**Interaction energies (calculated, gas phase, molecules kept rigid in the shapes that they have in contact, zero with the same shapes far apart, machine-learned potential, ±0.4 kJ/mol)**

**NC(=O)/C=C/P and O=c1cc[nH]c(=O)[nH]1, O···H**

distance (Å)	interaction energy (kJ/mol)
1.34	-26.3
1.54	-70.4
1.74	-79.7
1.94	-74.8
2.14	-65.1
2.44	-49.8
2.74	-37.3
3.24	-23.4
3.74	-15.3
4.74	-7.5
5.74	-4.2
7.74	-1.9

**Cl and CSSC, H···S**

distance (Å)	interaction energy (kJ/mol)
1.93	-9.5
2.13	-19.3
2.33	-21.6
2.53	-20.3
2.73	-17.7
3.03	-13.4
3.33	-9.7
3.83	-5.5
4.33	-3.1
5.33	-1.0
6.33	-0.3
8.33	0.0

**C[N+](C)(C)C and CC=O, C···O**

distance (Å)	interaction energy (kJ/mol)
2.87	-45.8
3.07	-55.3
3.27	-57.6
3.47	-56.2
3.67	-52.9
3.97	-46.8
4.27	-40.9
4.77	-32.6
5.27	-26.4
6.27	-18.4
7.27	-13.5
9.27	-8.1

**CP(C)/C=C/Br and CN(C)C, Br···H**

distance (Å)	interaction energy (kJ/mol)
2.89	-7.5
3.09	-10.6
3.29	-11.4
3.49	-10.9
3.69	-9.9
3.99	-8.1
4.29	-6.4
4.79	-4.2
5.29	-2.7
6.29	-1.1
7.29	-0.5
9.29	-0.1

**Br and c1cc[nH]c1, Br···C**

distance (Å)	interaction energy (kJ/mol)
3.34	-11.6
3.54	-19.8
3.74	-21.7
3.94	-20.6
4.14	-18.3
4.44	-14.4
4.74	-11.0
5.24	-6.9
5.74	-4.4
6.74	-2.0
7.74	-1.0
9.74	-0.4

**C=C(C)C#[N+][O-] and CNC(C)=O, N···N**

distance (Å)	interaction energy (kJ/mol)
2.64	-17.7
2.84	-32.2
3.04	-35.5
3.24	-33.7
3.44	-30.0
3.74	-23.8
4.04	-18.5
4.54	-12.2
5.04	-8.3
6.04	-4.4
7.04	-2.6
9.04	-1.2